**Reaction energies, calculated (isolated molecules, 298.15 K, from a machine-learned potential, ±3 kJ/mol)**

reaction: heat of reaction (kJ/mol); ΔG (kJ/mol); log10 K
CC(=O)CC(C)NC(C)=O + hydroxylamine, NO ⇌ CC(=O)NC(C)CC(C)=NO + water, O: -44; -38; 6.6
CC(=O)CC(C)OP(=O)(O)O + hydrogen cyanide, C#N ⇌ CC(CC(C)(O)C#N)OP(=O)(O)O: -30; 21; -3.7
CC(=O)CC(C)P(=O)(O)O + hydrogen cyanide, C#N ⇌ CC(CC(C)(O)C#N)P(=O)(O)O: -43; 8; -1.4